# Reaction enthalpies from bond strengths (computed, gas phase, 298.15 K, bond dissociation enthalpies in kcal/mol, machine-learned potential, ±0.4 kcal/mol)

OB(O)C(Cl)Cl + hydrogen, [H][H] -> water, O + OBC(Cl)Cl
Broken: O-B in OB(O)C(Cl)Cl 150.1, H-H in hydrogen, [H][H] 104.1
Formed: O-H in water, O 118.6, B-H in OBC(Cl)Cl 106.6
ΔH = 254.2 - 225.2 = 29.0 kcal/mol